Vibrations, calculated (gas phase, harmonic):

**N[C@@H]1CC[C@@H](C=O)[C@H](C(F)(F)F)N1, C7H11F3N2O**

Harmonic vibrations (cm^-1): 30, 63, 81, 113, 150, 214, 222, 249, 288, 298, 319, 343, 398, 420, 499, 511, 530, 568, 605, 699, 735, 800, 845, 848, 866, 896, 925, 975, 1019, 1037, 1063, 1097, 1139, 1141, 1158, 1181, 1203, 1218, 1258, 1270, 1306, 1309, 1338, 1353, 1379, 1386, 1396, 1408, 1420, 1441, 1486, 1503, 1514, 1664, 1774, 2953, 2966, 2982, 3040, 3044, 3071, 3095, 3111, 3501, 3513, 3590
Zero-point energy: 5.196 eV
Entropy at 298.15 K (vibrations below 60 cm^-1 counted as 60): 460.0 J/(mol K)
Rotational constants (GHz): 1.013, 0.693, 0.473

**N[C@@H]1CC[C@H](C=O)[C@H](C(F)(F)F)N1, C7H11F3N2O**

Harmonic vibrations (cm^-1): 49, 68, 82, 144, 150, 202, 244, 269, 284, 310, 328, 346, 400, 458, 496, 516, 530, 588, 647, 709, 721, 795, 813, 841, 858, 879, 948, 974, 1002, 1012, 1072, 1086, 1116, 1147, 1165, 1188, 1193, 1216, 1233, 1285, 1304, 1315, 1320, 1367, 1372, 1384, 1395, 1408, 1443, 1450, 1487, 1495, 1514, 1664, 1773, 2947, 2957, 2998, 3032, 3042, 3063, 3114, 3118, 3501, 3503, 3592
Zero-point energy: 5.203 eV
Entropy at 298.15 K (vibrations below 60 cm^-1 counted as 60): 455.0 J/(mol K)
Rotational constants (GHz): 1.059, 0.656, 0.500

**N[C@@H]1CC[C@@H](CCC[C@H]2NCC[C@@H]3CCCC[C@H]32)CN1, C17H33N3**

Harmonic vibrations (cm^-1): 15, 24, 42, 55, 98, 102, 117, 137, 154, 157, 202, 224, 259, 285, 292, 304, 315, 335, 370, 391, 392, 411, 423, 452, 471, 482, 503, 530, 543, 574, 580, 632, 671, 746, 764, 776, 785, 806, 822, 839, 841, 864, 866, 883, 892, 902, 910, 927, 944, 967, 983, 992, 1011, 1017, 1026, 1048, 1053, 1065, 1072, 1072, 1084, 1102, 1109, 1111, 1119, 1124, 1132, 1147, 1161, 1168, 1182, 1196, 1211, 1224, 1231, 1236, 1260, 1269, 1273, 1282, 1290, 1294, 1302, 1313, 1322, 1329, 1332, 1338, 1341, 1344, 1350, 1360, 1369, 1373, 1380, 1382, 1387, 1389, 1392, 1397, 1401, 1406, 1407, 1410, 1433, 1480, 1485, 1486, 1489, 1491, 1492, 1494, 1495, 1500, 1500, 1505, 1507, 1510, 1515, 1639, 2955, 2974, 2983, 2990, 3001, 3002, 3008, 3010, 3013, 3014, 3016, 3018, 3020, 3028, 3034, 3035, 3037, 3052, 3055, 3061, 3062, 3072, 3074, 3078, 3083, 3084, 3090, 3100, 3102, 3498, 3502, 3528, 3594
Zero-point energy: 13.504 eV
Entropy at 298.15 K (vibrations below 60 cm^-1 counted as 60): 594.6 J/(mol K)
Rotational constants (GHz): 0.829, 0.111, 0.107

**N[C@@H]1CC[C@@H](CCC[C@H]2NCC[C@H]3CCCC[C@@H]32)CN1, C17H33N3**

Harmonic vibrations (cm^-1): 7, 26, 38, 70, 86, 102, 140, 141, 176, 210, 228, 242, 268, 282, 285, 307, 313, 337, 360, 361, 383, 406, 408, 429, 452, 485, 496, 503, 524, 536, 555, 595, 676, 743, 787, 790, 793, 801, 835, 847, 854, 860, 874, 879, 899, 919, 934, 939, 948, 972, 996, 998, 1007, 1021, 1032, 1058, 1066, 1073, 1076, 1083, 1092, 1110, 1120, 1123, 1133, 1143, 1147, 1156, 1168, 1172, 1184, 1199, 1204, 1225, 1228, 1246, 1258, 1263, 1271, 1280, 1293, 1304, 1309, 1315, 1320, 1324, 1330, 1339, 1342, 1356, 1359, 1369, 1372, 1376, 1379, 1382, 1391, 1393, 1398, 1399, 1404, 1407, 1415, 1427, 1436, 1478, 1481, 1484, 1486, 1490, 1491, 1492, 1494, 1496, 1502, 1507, 1508, 1510, 1526, 1662, 2898, 2927, 2944, 2948, 2968, 2992, 3006, 3008, 3010, 3018, 3018, 3022, 3025, 3027, 3028, 3033, 3041, 3046, 3059, 3066, 3070, 3071, 3073, 3075, 3076, 3078, 3082, 3091, 3102, 3490, 3508, 3534, 3578
Zero-point energy: 13.508 eV
Entropy at 298.15 K (vibrations below 60 cm^-1 counted as 60): 589.8 J/(mol K)
Rotational constants (GHz): 0.964, 0.112, 0.104

**N[C@H]1CC[C@H](CCCc2cnsc2)CC1, C12H20N2S**

Harmonic vibrations (cm^-1): 18, 21, 33, 70, 103, 151, 170, 214, 225, 246, 264, 311, 326, 353, 373, 425, 450, 483, 494, 515, 567, 613, 658, 704, 775, 792, 799, 800, 810, 843, 865, 877, 903, 907, 912, 957, 963, 975, 1006, 1029, 1044, 1068, 1078, 1092, 1099, 1126, 1139, 1148, 1163, 1185, 1216, 1233, 1265, 1278, 1281, 1285, 1310, 1318, 1339, 1345, 1349, 1351, 1358, 1387, 1390, 1404, 1411, 1419, 1421, 1429, 1483, 1488, 1491, 1494, 1497, 1502, 1507, 1571, 1655, 2940, 2986, 3003, 3006, 3012, 3021, 3024, 3027, 3038, 3044, 3063, 3067, 3071, 3075, 3080, 3089, 3190, 3233, 3493, 3579
Zero-point energy: 8.410 eV
Entropy at 298.15 K (vibrations below 60 cm^-1 counted as 60): 512.7 J/(mol K)
Rotational constants (GHz): 1.146, 0.196, 0.190